Heats of reaction, calculated (gas phase, 298.15 K, from a machine-learned potential, ±2 kJ/mol):

reaction: ΔH (kJ/mol)
NCOC(=O)C(O)Cl + O = NCOC(=O)C(O)O + Cl: 2.4
NCOC(=O)C(O)Cl + ClCl = NCOC(=O)C(O)(Cl)Cl + Cl: -104.5
NCOC(=O)C(O)Cl = NCOC(=O)C(=O)Cl + [H][H]: 83.3
NCOC(=O)C(O)Cl + O = NCO + O=C(O)C(O)Cl: 22.4
NCOC(=O)C(O)Cl + ClCl = NC(Cl)OC(=O)C(O)Cl + Cl: -119.6
NCOC(=O)C(O)Cl + C = CC(O)Cl + NCOC=O: 20.9
NCOC(=O)C(O)Cl + C = CC(=O)OCN + OCCl: 14.4
CP(C)c1ncno1 + ClCl = CP(CCl)c1ncno1 + Cl: -106.7
CP(C)c1ncno1 + ClCl = CP(C)c1nc(Cl)no1 + Cl: -107.3
CP(C)c1ncno1 + O[N+](=O)[O-] = CP(C)c1nc([N+](=O)[O-])no1 + O: -75.7